# Bond dissociation enthalpy by substituent (computed, isolated molecules, 298.15 K, ±0.02 eV)

substituent: molecule; product; bond dissociation enthalpy (eV)
- nitro: CC(=O)OC(C#N)C[N+](=O)[O-]; CC(=O)O[CH]C[N+](=O)[O-] + [C]#N; 4.804
- silyl: CC(=O)OC(C#N)C[SiH3]; CC(=O)O[CH]C[SiH3] + [C]#N; 4.880
- tert-butyl: CC(=O)OC(C#N)CC(C)(C)C; CC(=O)O[CH]CC(C)(C)C + [C]#N; 4.903
- H: CC(=O)OC(C)C#N; C[CH]OC(C)=O + [C]#N; 4.946
- vinyl: C=CCC(C#N)OC(C)=O; C=CC[CH]OC(C)=O + [C]#N; 4.980
- 4-aminophenyl: CC(=O)OC(C#N)Cc1ccc(N)cc1; CC(=O)O[CH]Cc1ccc(N)cc1 + [C]#N; 5.013